Proton affinities (computed, isolated molecules, 298.15 K, machine-learned potential, ±0.6 kcal/mol):

**COC1C2CCNC21**

| ion formed | atom | proton affinity (kcal/mol) |
| --- | --- | --- |
| COC1C2CC[NH2+]C21 | N | 229.9 |

**COC1CC(C#CCc2nnon2)C(NCc2ccccc2)C1**

| ion formed | atom | proton affinity (kcal/mol) |
| --- | --- | --- |
| COC1CC(C#CCc2nnon2)C([NH2+]Cc2ccccc2)C1 | N | 243.9 |
| COC1CC(C#CCc2n[nH+]on2)C(NCc2ccccc2)C1 | N | 184.8 |